## Enthalpies of isomers (calculated, isolated molecules, 298.15 K)

### C10H7N5O (±0.011 eV)

isomer	ΔH relative to the lowest isomer listed (eV)
C(=N/c1cc2c[nH]cc2cn1)/c1cnon1	0.294
C(=N\c1cc2c[nH]cc2cn1)/c1cnon1	0.000

### C8H7Cl2N (±0.02 eV)

isomer	ΔH relative to the lowest isomer listed (eV)
Clc1ccc([C@H]2C[N@]2Cl)cc1	1.552
ClC/N=C/c1ccc(Cl)cc1	0.000

### C8H12FNO (±0.009 eV)

isomer	ΔH relative to the lowest isomer listed (eV)
CC(=O)N[C@H]1CCC=C[C@@H]1F	0.061
CC(=O)N[C@H]1CCC=C[C@H]1F	0.000

### C5H9NO2S (±0.008 eV)

isomer	ΔH relative to the lowest isomer listed (eV)
C=C(/C=C/N)S(C)(=O)=O	0.064
C=C(/C=C\N)S(C)(=O)=O	0.000

### C10H12O2 (±0.01 eV)

isomer	ΔH relative to the lowest isomer listed (eV)
OC[C@H]1O[C@H]1Cc1ccccc1	0.097
OC[C@H]1O[C@@H]1Cc1ccccc1	0.000

### C8H8O2 (±0.02 eV)

isomer	ΔH relative to the lowest isomer listed (eV)
c1ccc([C@H]2COO2)cc1	2.191
C#C/C=C(/C(=O)O)C1CC1	1.047
C#CC(=C)/C=C/C(=O)OC	1.014
C=C(c1ccco1)[C@H]1CO1	0.916
C#C[C@H]1COC(=O)[C@@H]1C=C	0.704
C#CCC(=C)/C=C/C(=O)O	0.624
C#C/C=C/C(=C)CC(=O)O	0.621
C=C(/C=C/C#CC)C(=O)O	0.491
O=C[C@H]1C[C@@H]1c1ccco1	0.207
C=C(/C=C\O)c1ccco1	0.164
c1ccc(O[C@H]2CO2)cc1	0.078
O=C(c1ccco1)C1CC1	0.000

### C9H17O2P (±0.01 eV)

isomer	ΔH relative to the lowest isomer listed (eV)
C=C[C@H](OC/C=C\OC)P(C)C	0.063
C=C[C@H](OC/C=C/OC)P(C)C	0.000

### C11H24N2S (±0.01 eV)

isomer	ΔH relative to the lowest isomer listed (eV)
CS[C@H]1C[C@@H](N(C)C)CC[C@H]1N(C)C	0.168
CS[C@H]1C[C@H](N(C)C)CC[C@H]1N(C)C	0.056
CS[C@H]1C[C@@H](N(C)C)CC[C@@H]1N(C)C	0.036
CS[C@H]1C[C@H](N(C)C)CC[C@@H]1N(C)C	0.000